## Conformers of CC(=O)O/C=C(\C#N)C1CC1 (computed, gas phase, atoms numbered as in the SMILES, hydrogens last, ±0.1 kcal/mol)

conformer: shape | energy above the lowest (kcal/mol)
1: C1-C2-O4-C5 180°; C2-O4-C5-C6 180°; C5-C6-C9-C10 30° | 0.00
2: C1-C2-O4-C5 -180°; C2-O4-C5-C6 -178°; C5-C6-C9-C10 36° | 1.75